## Reaction thermochemistry (computed, gas phase, 298.15 K, ±1.1 kcal/mol)

| reaction | heat of reaction (kcal/mol) | Gibbs energy of reaction (kcal/mol) |
| --- | --- | --- |
| O=C(Nc1cncc(O)c1)C1COc2nnncc21 + O[N+](=O)[O-] ⇌ O=C(Nc1cc(O)cnc1[N+](=O)[O-])C1COc2nnncc21 + O | -31.0 | -28.8 |
| O=C(Nc1cncc(O)c1)C1COc2nnncc21 + O[N+](=O)[O-] ⇌ O=C(Nc1cncc(O)c1[N+](=O)[O-])C1COc2nnncc21 + O | -27.8 | -25.3 |
| O=C(Nc1cncc2cc[nH]c12)n1nnc(Cl)n1 + ClCl ⇌ O=C(Nc1cnc(Cl)c2cc[nH]c12)n1nnc(Cl)n1 + Cl | -31.4 | -30.7 |
| O=C(Nc1cncc2cc[nH]c12)n1nnc(Cl)n1 + O[N+](=O)[O-] ⇌ O=C(Nc1cncc2c([N+](=O)[O-])c[nH]c12)n1nnc(Cl)n1 + O | -28.6 | -27.0 |
| O=C(Nc1cnccn1)C1CNC(NC(=O)C2CN2)SC1 + C ⇌ CC1CN1 + O=CNC1NCC(C(=O)Nc2cnccn2)CS1 | 15.3 | 11.6 |
| O=C(Nc1cnccn1)C1CNC(NC(=O)C2CN2)SC1 + O[N+](=O)[O-] ⇌ O=C(Nc1nccnc1[N+](=O)[O-])C1CNC(NC(=O)C2CN2)SC1 + O | -20.3 | -18.7 |
| O=C(Nc1cnccn1)c1ccc2ccncc2c1 + O ⇌ Nc1cnccn1 + O=C(O)c1ccc2ccncc2c1 | 0.1 | -1.9 |
| O=C(Nc1cnccn1)c1ccc2ccncc2c1 + ClCl ⇌ O=C(Nc1cnccn1)c1ccc2ccncc2c1Cl + Cl | -25.4 | -24.6 |